## Calculated heats of reaction (gas phase, 298.15 K, from a machine-learned potential, ±3 kJ/mol)

| reaction | heat of reaction (kJ/mol) | ΔG (kJ/mol) |
| --- | --- | --- |
| C=CC(C)(C)CNC(C)=O + O = CC(=O)NCC(C)(C)CCO | -37 | 12 |
| C=CC(C)(C)COC(C)=O + C=CC=C = CC(=O)OCC(C)(C)C1CC=CCC1 | -159 | -96 |